Proton affinities of methoxymethylcyclobutane, COCC1CCC1 (computed, gas phase, 298.15 K, machine-learned potential, ±1.8 kJ/mol)

ion formed: atom; proton affinity (kJ/mol)
C[OH+]CC1CCC1: O; 820